Electron affinities of radicals, calculated (isolated molecules, 298.15 K, ±0.5 kcal/mol)

radical: anion; electron affinity (kcal/mol)
C[Si](C)(C)C([O])C(O)CO: C[Si](C)(C)C([O-])C(O)CO; 57.4
C[Si](C)(C)C(O)C([O])CO: C[Si](C)(C)C(O)C([O-])CO; 69.7
C[Si](C)(C)C(O)C(O)C[O]: C[Si](C)(C)C(O)C(O)C[O-]; 68.2